## Calculated geometry and vibrations of CCN1CC[C@@H](NC(=O)c2cccc3c2CCCCS3)C1, C17H24N2OS (gas phase, Å, at the energy minimum)

45
C17H24N2OS
C -4.6513 -3.0498 -1.2351
C -4.2888 -2.4837 0.1250
N -2.8580 -2.2957 0.2777
C -2.0958 -3.5496 0.3016
C -0.7850 -3.2027 1.0354
C -0.9815 -1.7465 1.4973
N -0.4617 -0.7980 0.5319
C 0.8380 -0.4148 0.5377
O 1.6134 -0.7180 1.4325
C 1.2557 0.4045 -0.6491
C 1.0431 -0.1362 -1.9122
C 1.4804 0.5438 -3.0415
C 2.1463 1.7445 -2.8860
C 2.3542 2.3041 -1.6175
C 1.8847 1.6515 -0.4642
C 1.9587 2.2012 0.9498
C 1.9136 3.7229 1.0951
C 3.2905 4.3721 1.0474
C 4.1216 3.8495 -0.1127
S 3.2156 3.8494 -1.6748
C -2.4942 -1.6303 1.5221
H -4.2643 -2.4094 -2.0261
H -4.2418 -4.0493 -1.3726
H -5.7330 -3.1165 -1.3401
H -4.7658 -1.5110 0.2561
H -4.6744 -3.1443 0.9197
H -2.6496 -4.3217 0.8574
H -1.9343 -3.9192 -0.7087
H 0.0961 -3.2871 0.4039
H -0.6400 -3.8541 1.8951
H -0.5027 -1.5455 2.4510
H -1.0263 -0.6169 -0.2816
H 0.5582 -1.0990 -2.0076
H 1.3307 0.1278 -4.0274
H 2.5352 2.2665 -3.7501
H 2.8391 1.7966 1.4555
H 1.1139 1.7834 1.4944
H 1.2811 4.1480 0.3146
H 1.4422 3.9680 2.0474
H 3.8287 4.1685 1.9772
H 3.1847 5.4547 0.9644
H 5.0023 4.4669 -0.2844
H 4.4657 2.8309 0.0632
H -2.8488 -0.6004 1.5344
H -2.8966 -2.1554 2.4037

Harmonic vibrations (cm^-1): 10, 28, 38, 54, 67, 76, 98, 105, 140, 158, 200, 229, 235, 244, 253, 261, 286, 300, 317, 355, 383, 394, 402, 436, 459, 482, 492, 537, 560, 581, 598, 610, 704, 715, 730, 756, 759, 776, 801, 809, 818, 824, 862, 870, 896, 924, 928, 940, 960, 966, 975, 988, 1001, 1005, 1018, 1077, 1086, 1092, 1095, 1110, 1129, 1143, 1151, 1172, 1174, 1196, 1197, 1205, 1210, 1230, 1241, 1253, 1263, 1268, 1280, 1285, 1293, 1316, 1323, 1325, 1329, 1355, 1379, 1383, 1390, 1392, 1399, 1404, 1428, 1460, 1469, 1477, 1484, 1491, 1495, 1499, 1500, 1501, 1509, 1517, 1532, 1537, 1614, 1625, 1722, 2923, 2936, 2946, 3026, 3038, 3045, 3047, 3062, 3064, 3076, 3077, 3091, 3093, 3095, 3096, 3117, 3124, 3126, 3128, 3133, 3175, 3183, 3204, 3619
Zero-point energy: 244.2 kcal/mol
Entropy at 298.15 K (vibrations below 60 cm^-1 counted as 60): 612.1 J/(mol K)
Rotational constants (GHz): 0.626, 0.126, 0.116